## Calculated conformers (gas phase, atoms numbered as in the SMILES, hydrogens last, ±0.4 kJ/mol)

### N#Cc1ccc(/C=C\C=C/C(F)(F)F)cc1

| conformer | shape | ΔE (kJ/mol) |
| --- | --- | --- |
| 1 | C5-C6-C7-C8 141°; C7-C8-C9-C10 172°; C9-C10-C11-F12 -52° | 0.0 |
| 2 | C5-C6-C7-C8 136°; C7-C8-C9-C10 -59°; C9-C10-C11-F12 -139° | 17.6 |

### O=C(Nc1ncon1)[C@]12CCNC[C@H]1C[C@@H]([C@@H](O)[C@H]1CCON1)C2

| conformer | shape | ΔE (kJ/mol) |
| --- | --- | --- |
| 1 | O1-C2-N3-C4 1°; C2-N3-C4-N5 179°; O1-C2-C9-C10 -113°; C15-C16-C17-O18 58°; C16-C17-O18-H39 159°; C2 on C9 equatorial; C24 on C9 axial; C15 on C14 equatorial | 0.0 |
| 2 | O1-C2-N3-C4 3°; C2-N3-C4-N5 175°; O1-C2-C9-C10 -106°; C15-C16-C17-O18 173°; C16-C17-O18-H39 76°; hydrogen bond N3-H···N12 1.91 Å | 3.4 |
| 3 | O1-C2-N3-C4 1°; C2-N3-C4-N5 177°; O1-C2-C9-C10 111°; C15-C16-C17-O18 68°; C16-C17-O18-H39 -68°; C2 on C9 axial; C24 on C9 equatorial; C15 on C14 axial | 14.9 |
| 4 | O1-C2-N3-C4 -2°; C2-N3-C4-N5 39°; O1-C2-C9-C10 118°; C15-C16-C17-O18 66°; C16-C17-O18-H39 -60°; C2 on C9 equatorial; C24 on C9 axial; C15 on C14 equatorial | 15.1 |
| 5 | O1-C2-N3-C4 -2°; C2-N3-C4-N5 -176°; O1-C2-C9-C10 1°; C15-C16-C17-O18 69°; C16-C17-O18-H39 -67°; C2 on C9 axial; C24 on C9 equatorial; C15 on C14 axial | 19.3 |

### C=CCC1COOC1

| conformer | shape | ΔE (kJ/mol) |
| --- | --- | --- |
| 1 | C1-C2-C3-C4 1°; C2-C3-C4-C5 -175° | 0.0 |
| 2 | C1-C2-C3-C4 -6°; C2-C3-C4-C5 -67° | 0.9 |
| 3 | C1-C2-C3-C4 -118°; C2-C3-C4-C5 176° | 1.1 |
| 4 | C1-C2-C3-C4 -114°; C2-C3-C4-C5 178° | 6.8 |
| 5 | C1-C2-C3-C4 2°; C2-C3-C4-C5 -54° | 9.7 |

### CN(CC(C)(C)C)N=O

| conformer | shape | ΔE (kJ/mol) |
| --- | --- | --- |
| 1 | C1-N2-C3-C4 85°; N2-C3-C4-C5 -61°; C1-N2-N8-O9 -3° | 0.0 |
| 2 | C1-N2-C3-C4 -98°; N2-C3-C4-C5 60°; C1-N2-N8-O9 -172° | 2.2 |